Computed conformers of CC#C[C@H]1C[C@H]1C(F)F (isolated molecules, atoms numbered as in the SMILES, hydrogens last, from a machine-learned potential, ±0.1 kcal/mol)

conformer	shape	energy above the lowest (kcal/mol)
1	C5-C6-C7-F8 160°	0.00
2	C5-C6-C7-F8 -107°	1.58
3	C5-C6-C7-F8 26°	2.55